Computed proton affinity by substituent (isolated molecules, 298.15 K, ±0.5 kcal/mol)

{"substituent": "nitro", "molecule": "C=CC(O)C(=O)OC[N+](=O)[O-]", "product": "C=CC(O)C(=[OH+])OC[N+](=O)[O-]", "proton_affinity_kcal_per_mol": 190.6}
{"substituent": "cyano", "molecule": "C=CC(O)C(=O)OCC#N", "product": "C=CC(O)C(=[OH+])OCC#N", "proton_affinity_kcal_per_mol": 192.0}
{"substituent": "trifluoromethyl", "molecule": "C=CC(O)C(=O)OCC(F)(F)F", "product": "C=CC(O)C(=[OH+])OCC(F)(F)F", "proton_affinity_kcal_per_mol": 193.9}
{"substituent": "fluoro", "molecule": "C=CC(O)C(=O)OCF", "product": "C=CC(O)C(=[OH+])OCF", "proton_affinity_kcal_per_mol": 194.8}
{"substituent": "chloro", "molecule": "C=CC(O)C(=O)OCCl", "product": "C=CC(O)C(=[OH+])OCCl", "proton_affinity_kcal_per_mol": 196.7}
{"substituent": "bromo", "molecule": "C=CC(O)C(=O)OCBr", "product": "C=CC(O)C(=[OH+])OCBr", "proton_affinity_kcal_per_mol": 196.9}
{"substituent": "methylsulfonyl", "molecule": "C=CC(O)C(=O)OCS(C)(=O)=O", "product": "C=CC(O)C(=[OH+])OCS(C)(=O)=O", "proton_affinity_kcal_per_mol": 197.1}
{"substituent": "hydroxy", "molecule": "C=CC(O)C(=O)OCO", "product": "C=CC(O)C(=[OH+])OCO", "proton_affinity_kcal_per_mol": 199.5}
{"substituent": "carboxy", "molecule": "C=CC(O)C(=O)OCC(=O)O", "product": "C=CC(O)C(=[OH+])OCC(=O)O", "proton_affinity_kcal_per_mol": 199.9}
{"substituent": "mercapto", "molecule": "C=CC(O)C(=O)OCS", "product": "C=CC(O)C(=[OH+])OCS", "proton_affinity_kcal_per_mol": 200.1}
{"substituent": "ethynyl", "molecule": "C#CCOC(=O)C(O)C=C", "product": "C#CCOC(=[OH+])C(O)C=C", "proton_affinity_kcal_per_mol": 200.8}
{"substituent": "H", "molecule": "C=CC(O)C(=O)OC", "product": "C=CC(O)C(=[OH+])OC", "proton_affinity_kcal_per_mol": 201.0}
{"substituent": "formyl", "molecule": "C=CC(O)C(=O)OCC=O", "product": "C=CC(O)C(=[OH+])OCC=O", "proton_affinity_kcal_per_mol": 201.1}
{"substituent": "acetoxy", "molecule": "C=CC(O)C(=O)OCOC(C)=O", "product": "C=CC(O)C(=[OH+])OCOC(C)=O", "proton_affinity_kcal_per_mol": 202.7}
{"substituent": "vinyl", "molecule": "C=CCOC(=O)C(O)C=C", "product": "C=CCOC(=[OH+])C(O)C=C", "proton_affinity_kcal_per_mol": 203.3}
{"substituent": "methyl", "molecule": "C=CC(O)C(=O)OCC", "product": "C=CC(O)C(=[OH+])OCC", "proton_affinity_kcal_per_mol": 203.3}
{"substituent": "methoxycarbonyl", "molecule": "C=CC(O)C(=O)OCC(=O)OC", "product": "C=CC(O)C(=[OH+])OCC(=O)OC", "proton_affinity_kcal_per_mol": 203.4}
{"substituent": "methylthio", "molecule": "C=CC(O)C(=O)OCSC", "product": "C=CC(O)C(=[OH+])OCSC", "proton_affinity_kcal_per_mol": 203.9}
{"substituent": "methoxy", "molecule": "C=CC(O)C(=O)OCOC", "product": "C=CC(O)C(=[OH+])OCOC", "proton_affinity_kcal_per_mol": 204.0}
{"substituent": "acetyl", "molecule": "C=CC(O)C(=O)OCC(C)=O", "product": "C=CC(O)C(=[OH+])OCC(C)=O", "proton_affinity_kcal_per_mol": 204.3}
{"substituent": "ethyl", "molecule": "C=CC(O)C(=O)OCCC", "product": "C=CC(O)C(=[OH+])OCCC", "proton_affinity_kcal_per_mol": 204.5}
{"substituent": "isopropyl", "molecule": "C=CC(O)C(=O)OCC(C)C", "product": "C=CC(O)C(=[OH+])OCC(C)C", "proton_affinity_kcal_per_mol": 204.6}
{"substituent": "cyclopropyl", "molecule": "C=CC(O)C(=O)OCC1CC1", "product": "C=CC(O)C(=[OH+])OCC1CC1", "proton_affinity_kcal_per_mol": 205.1}
{"substituent": "tert-butyl", "molecule": "C=CC(O)C(=O)OCC(C)(C)C", "product": "C=CC(O)C(=[OH+])OCC(C)(C)C", "proton_affinity_kcal_per_mol": 205.2}
{"substituent": "phenyl", "molecule": "C=CC(O)C(=O)OCc1ccccc1", "product": "C=CC(O)C(=[OH+])OCc1ccccc1", "proton_affinity_kcal_per_mol": 205.3}
{"substituent": "hydroxymethyl", "molecule": "C=CC(O)C(=O)OCCO", "product": "C=CC(O)C(=[OH+])OCCO", "proton_affinity_kcal_per_mol": 205.5}
{"substituent": "benzyl", "molecule": "C=CC(O)C(=O)OCCc1ccccc1", "product": "C=CC(O)C(=[OH+])OCCc1ccccc1", "proton_affinity_kcal_per_mol": 207.7}